Conformers of NCC[P@@H][N+](=O)[O-] (calculated, isolated molecules, atoms numbered as in the SMILES, hydrogens last, machine-learned potential, ±0.1 kcal/mol)

conformer  shape                                                                    energy above the lowest (kcal/mol)
1          H8-N1-C2-C3 -167°; N1-C2-C3-P4 48°; C2-C3-P4-N5 170°; C3-P4-N5-O6 -42°   0.00
2          H8-N1-C2-C3 -78°; N1-C2-C3-P4 -64°; C2-C3-P4-N5 -62°; C3-P4-N5-O6 -35°   0.48
3          H8-N1-C2-C3 -156°; N1-C2-C3-P4 -57°; C2-C3-P4-N5 -46°; C3-P4-N5-O6 127°  1.00
4          H8-N1-C2-C3 -69°; N1-C2-C3-P4 -179°; C2-C3-P4-N5 -59°; C3-P4-N5-O6 144°  1.06
5          H8-N1-C2-C3 69°; N1-C2-C3-P4 -58°; C2-C3-P4-N5 -48°; C3-P4-N5-O6 136°    1.80